## Reaction thermochemistry, computed (gas phase, 298.15 K, from a machine-learned potential, ±0.03 eV)

reaction: type | ΔH (eV) | ΔG (eV) | log10 K
CC(=O)OC1CCC(=O)C(OC(C)=O)C1 + O -> CC(=O)O + CC(=O)OC1CCC(=O)C(O)C1: hydrolysis of the C(=O)-O bond | 0.018 | -0.055 | 0.9
CC(=O)OC1CCC(=O)C(OC(C)=O)C1 + [H][H] -> CC(=O)OC1CCC(O)C(OC(C)=O)C1: hydrogenation of the C=O bond | -0.695 | -0.331 | 5.6
CC(=O)OC1CCC(=O)C(OC(C)=O)C1 + NO -> CC(=O)OC1CCC(=NO)C(OC(C)=O)C1 + O: oxime formation | -0.472 | -0.415 | 7.0
CC(=O)OC1CCC(=O)C(OC(C)=O)C1 + O -> CC(=O)OC1CCC(O)(O)C(OC(C)=O)C1: hydration of the carbonyl group | -0.410 | 0.109 | -1.8
CC(C)(C)c1c[nH]c(O)n1 + ClCl -> CC(C)(C)c1nc(O)[nH]c1Cl + Cl: chlorination of the aromatic ring | -1.048 | -1.020 | 17.2
CC(C)(C)c1c[nH]c(O)n1 + ClCl -> CC(C)(CCl)c1c[nH]c(O)n1 + Cl: chlorination of a saturated carbon | -1.268 | -1.242 | 21.0
CC(C)(C)c1c[nH]c(O)n1 + O[N+](=O)[O-] -> CC(C)(C)c1nc(O)[nH]c1[N+](=O)[O-] + O: nitration of the aromatic ring with nitric acid | -1.199 | -1.107 | 18.7
CC(C)(C)c1c[nH]c(O)n1 + C -> CC(C)C + Cc1c[nH]c(O)n1: exchange of groups with methane | 0.220 | 0.130 | -2.2
CC(C)C=CO + O -> CC(C)CC(O)O: addition of water to the C=C bond | -0.678 | -0.181 | 3.1
CC(C)C=CO + Br -> CC(C)CC(O)Br: addition of hydrogen bromide to the C=C bond | -0.749 | -0.270 | 4.6
CC(C)C=CO + O -> CC(C)C(O)CO: addition of water to the C=C bond | -0.350 | 0.148 | -2.5
CC(C)C=CO + Cl -> CC(C)C(Cl)CO: addition of hydrogen chloride to the C=C bond | -0.575 | -0.096 | 1.6
C=C(C)CC=NC + O -> CN=CCC(C)(C)O: addition of water to the C=C bond | -0.671 | -0.126 | 2.1
C=C(C)CC=NC + C=CC=C -> CN=CCC1(C)CC=CCC1: Diels-Alder reaction with 1,3-butadiene | -1.673 | -0.989 | 16.7
C=C(C)CC=NC + Br -> CN=CCC(C)(C)Br: addition of hydrogen bromide to the C=C bond | -0.834 | -0.338 | 5.7
C=C(C)CC=NC + Cl -> CN=CCC(C)CCl: addition of hydrogen chloride to the C=C bond | -0.567 | -0.098 | 1.7